# Calculated geometry and vibrations of FC(F)(F)OCC[C@H](S)Oc1cnsn1, C6H7F3N2O2S2 (gas phase, Å, at the energy minimum)

Frequencies (harmonic, cm-1): 22, 34, 44, 65, 70, 78, 135, 163, 251, 258, 276, 291, 315, 376, 444, 447, 508, 525, 534, 616, 637, 669, 678, 700, 716, 751, 791, 810, 869, 875, 876, 908, 948, 1022, 1045, 1092, 1127, 1133, 1186, 1225, 1228, 1283, 1306, 1316, 1346, 1358, 1368, 1394, 1434, 1448, 1489, 1526, 1556, 2714, 3069, 3088, 3111, 3125, 3157, 3235
Zero-point energy: 90.2 kcal/mol
Entropy at 298.15 K (vibrations below 60 cm^-1 counted as 60): 516.7 J/(mol K)
Rotational constants (GHz): 1.478, 0.168, 0.159

22
FC(F)(F)OCC[C@H](S)Oc1cnsn1
C -0.8365 -0.0608 0.5512
F -0.0878 -2.9091 -2.7024
S -1.9564 0.6798 -0.6684
C -0.0599 -1.2036 -0.0719
O 0.1368 0.8693 1.0426
H 1.5914 2.9299 2.1746
O 1.6041 -1.8795 -1.6822
C -0.3101 1.7873 1.9098
S -1.6010 3.1025 3.4020
H 0.5883 -1.6303 0.6933
H 1.4973 0.0073 -0.9515
N -0.0526 3.6009 3.2767
F 1.2385 -1.6951 -3.8689
C 1.1832 -2.4891 -2.7930
H -0.7638 -1.9705 -0.3899
C 0.7970 -0.7680 -1.2454
N -1.5402 1.8356 2.3647
H -2.6957 1.3378 0.2307
H 0.1980 -0.3974 -2.0756
F 1.9529 -3.5382 -3.0126
H -1.4346 -0.4096 1.3893
C 0.5511 2.8007 2.4272